Distorted molecules, calculated positions (Å) and forces (eV/Å, ±0.009). Atoms in the order of the SMILES, hydrogens last

N[C@@H]1C=CCOO1

Energy above the relaxed shape: 2.42 eV

N1: at (0.11, 0.62, 2.03); force (2.16, -0.61, -0.51)
C2: at (0.47, -0.28, 1.04); force (1.72, -3.17, -2.07)
C3: at (1.07, 0.28, -0.34); force (8.41, 0.63, 17.22)
C4: at (0.42, 0.34, -1.29); force (-9.35, -0.20, -17.05)
C5: at (-1.00, -0.32, -1.52); force (3.56, 0.44, 3.10)
O6: at (-1.52, -0.50, -0.25); force (-1.97, 0.78, 1.26)
O7: at (-0.64, -1.21, 0.59); force (1.91, -0.29, 0.87)
H8: at (-0.22, 0.16, 2.85); force (-0.53, -0.17, 0.53)
H9: at (-0.50, 1.24, 1.61); force (-1.86, 1.76, -0.26)
H10: at (1.29, -1.05, 1.41); force (-1.89, 1.35, -0.54)
H11: at (2.01, 0.84, -0.15); force (-0.58, -0.82, -0.53)
H12: at (0.88, 0.68, -2.25); force (-0.61, 0.05, 0.86)
H13: at (-0.94, -1.26, -1.97); force (0.29, -1.18, -1.33)
H14: at (-1.70, 0.33, -1.91); force (-1.26, 1.46, -1.57)

Bond to hydrogen, length, relaxed length, force on H away from its neighbour:
N1–H8 1.00 1.01 0.69
N1–H9 0.97 1.00 2.42
C2–H10 1.18 1.09 -2.36
C3–H11 1.11 1.08 -1.00
C4–H12 1.12 1.08 -0.97
C5–H13 1.04 1.09 1.65
C5–H14 1.03 1.09 2.37

FC(F)(F)c1ccc(COC(=S)C[SiH3])cc1

Energy above the relaxed shape: 2.62 eV

F1: at (0.97, 2.14, -4.43); force (2.26, 1.30, 0.77)
C2: at (0.18, 2.03, -3.43); force (-6.38, -3.05, -7.57)
F3: at (-1.01, 1.30, -4.46); force (0.82, -0.07, 1.15)
F4: at (-0.58, 3.04, -3.25); force (1.32, 1.95, 1.71)
C5: at (0.28, 0.97, -2.51); force (1.85, 0.23, 3.11)
C6: at (0.74, 1.54, -1.33); force (0.16, -0.79, 1.11)
C7: at (1.13, 0.72, -0.29); force (0.04, 0.01, 0.36)
C8: at (1.05, -0.67, -0.41); force (0.05, 0.21, 0.09)
C9: at (1.49, -1.55, 0.73); force (-0.01, -0.04, 0.09)
O10: at (0.83, -1.17, 1.95); force (0.07, 0.02, -0.07)
C11: at (-0.42, -1.58, 2.15); force (-0.07, -0.03, 0.01)
S12: at (-1.27, -2.57, 1.17); force (0.02, 0.01, 0.00)
C13: at (-0.97, -0.95, 3.39); force (0.00, -0.01, 0.02)
Si14: at (-1.71, 0.74, 2.99); force (-0.03, 0.01, 0.02)
C15: at (0.57, -1.22, -1.59); force (-0.13, 0.26, -0.10)
C16: at (0.19, -0.41, -2.65); force (-0.07, -0.22, -0.67)
H17: at (0.80, 2.62, -1.23); force (0.06, 0.04, 0.07)
H18: at (1.49, 1.15, 0.64); force (0.00, -0.04, 0.01)
H19: at (2.54, -1.40, 0.95); force (0.01, 0.00, -0.01)
H20: at (1.29, -2.59, 0.51); force (0.00, 0.03, 0.00)
H21: at (-1.76, -1.57, 3.80); force (0.01, 0.01, -0.01)
H22: at (-0.18, -0.81, 4.12); force (0.00, 0.00, -0.01)
H23: at (-2.23, 1.33, 4.24); force (0.01, 0.00, -0.01)
H24: at (-0.67, 1.62, 2.43); force (0.00, 0.00, -0.01)
H25: at (-2.81, 0.58, 2.02); force (0.01, 0.00, 0.00)
H26: at (0.48, -2.30, -1.68); force (-0.04, 0.02, -0.04)
H27: at (-0.18, -0.84, -3.57); force (0.02, 0.14, -0.02)

Bond to hydrogen, length, relaxed length, force on H away from its neighbour:
C6–H17 1.09 1.09 0.05
C7–H18 1.09 1.09 -0.01
C9–H19 1.08 1.08 0.01
C9–H20 1.08 1.08 -0.03
C13–H21 1.08 1.08 -0.02
C13–H22 1.08 1.08 -0.01
Si14–H23 1.48 1.48 -0.01
Si14–H24 1.47 1.47 0.00
Si14–H25 1.48 1.48 -0.01
C15–H26 1.09 1.09 -0.01
C16–H27 1.08 1.08 -0.05

CC(C)C(O)(O)Cc1ccccc1

Energy above the relaxed shape: 0.16 eV

C1: at (2.32, 1.56, 1.46); force (0.00, 0.02, 0.01)
C2: at (0.83, 1.82, 1.28); force (0.00, 0.01, -0.01)
C3: at (0.60, 3.29, 0.91); force (-0.01, 0.01, 0.01)
C4: at (0.21, 0.89, 0.23); force (-0.08, 0.01, 0.13)
O5: at (0.74, 1.11, -1.06); force (0.00, -0.03, 0.01)
O6: at (-1.17, 1.18, 0.24); force (0.03, 0.01, -0.01)
C7: at (0.47, -0.59, 0.54); force (-0.44, -0.37, 2.25)
C8: at (-0.39, -1.51, -0.29); force (-0.02, 0.00, 0.10)
C9: at (-0.02, -1.85, -1.59); force (0.01, 0.02, 0.03)
C10: at (-0.83, -2.67, -2.37); force (0.02, -0.01, -0.04)
C11: at (-2.02, -3.18, -1.85); force (-0.03, -0.01, 0.01)
C12: at (-2.39, -2.85, -0.55); force (0.01, 0.02, 0.00)
C13: at (-1.58, -2.02, 0.22); force (-0.03, -0.02, 0.00)
H14: at (2.52, 0.57, 1.88); force (0.00, -0.01, 0.00)
H15: at (2.75, 2.29, 2.14); force (-0.01, -0.01, -0.01)
H16: at (2.84, 1.64, 0.51); force (0.00, 0.00, 0.00)
H17: at (0.31, 1.61, 2.21); force (0.01, 0.00, -0.01)
H18: at (-0.45, 3.49, 0.74); force (0.00, 0.00, 0.00)
H19: at (1.17, 3.56, 0.02); force (0.01, 0.00, -0.01)
H20: at (0.95, 3.93, 1.72); force (0.00, 0.00, -0.01)
H21: at (0.43, 1.98, -1.34); force (0.00, 0.00, 0.00)
H22: at (-1.61, 0.51, -0.30); force (0.00, 0.00, -0.01)
H23: at (1.52, -0.79, 0.36); force (0.00, -0.02, 0.09)
H24: at (0.24, -0.77, 1.71); force (0.49, 0.39, -2.55)
H25: at (0.89, -1.44, -2.00); force (0.01, 0.00, -0.01)
H26: at (-0.53, -2.92, -3.37); force (-0.01, 0.01, 0.02)
H27: at (-2.64, -3.82, -2.45); force (0.01, 0.01, 0.00)
H28: at (-3.31, -3.24, -0.13); force (0.00, 0.00, 0.00)
H29: at (-1.87, -1.77, 1.24); force (0.01, 0.00, -0.01)

Bond to hydrogen, length, relaxed length, force on H away from its neighbour:
C1–H14 1.09 1.09 0.01
C1–H15 1.09 1.09 -0.02
C1–H16 1.09 1.09 0.00
C2–H17 1.09 1.09 -0.01
C3–H18 1.08 1.08 0.00
C3–H19 1.09 1.09 0.01
C3–H20 1.09 1.09 -0.01
O5–H21 0.97 0.97 0.00
O6–H22 0.97 0.97 0.01
C7–H23 1.08 1.08 -0.01
C7–H24 1.21 1.09 -2.63
C9–H25 1.08 1.08 0.01
C10–H26 1.07 1.07 -0.02
C11–H27 1.07 1.07 -0.01
C12–H28 1.08 1.08 0.00
C13–H29 1.09 1.09 -0.01